Calculated bonds broken and formed (isolated molecules, 298.15 K, bond dissociation enthalpies in kcal/mol, machine-learned potential, ±0.5 kcal/mol)

OCC1CCCC(c2ccccc2)C1 + chloromethane (CCl) → CC(O)C1CCCC(c2ccccc2)C1 + hydrogen chloride (Cl): ΔH -10.6 kcal/mol
  broken: C-H in OCC1CCCC(c2ccccc2)C1 95.2, C-Cl in chloromethane (CCl) 83.6
  formed: C-C in CC(O)C1CCCC(c2ccccc2)C1 86.4, H-Cl in hydrogen chloride (Cl) 103.0

SC1CCCC(Br)C1 + ammonia (N) → NC1CCCC(Br)C1 + hydrogen sulfide (S): ΔH 4.3 kcal/mol
  broken: C-S in SC1CCCC(Br)C1 74.4, N-H in ammonia (N) 107.2
  formed: C-N in NC1CCCC(Br)C1 86.4, S-H in hydrogen sulfide (S) 90.9

SC1CCCC(Cl)C1 + methane (C) → CC1CCCC(Cl)C1 + hydrogen sulfide (S): ΔH -1.1 kcal/mol
  broken: C-S in SC1CCCC(Cl)C1 74.4, C-H in methane (C) 104.7
  formed: C-C in CC1CCCC(Cl)C1 89.3, S-H in hydrogen sulfide (S) 90.9